# Conformers of CC(=O)c1ncc(N(CN)C(=O)[C@]2(NC(C)C)CCCO2)nc1Cl (calculated, gas phase, atoms numbered as in the SMILES, hydrogens last, from a machine-learned potential, ±0.1 kcal/mol)

conformer: shape, relative energy (kcal/mol)
1: C1-C2-C4-N5 -6°; C6-C7-N8-C9 -178°; C7-N8-C9-N10 -78°; N8-C9-N10-H31 -56°; C7-N8-C11-O12 -16°; hydrogen bond N10-H···O21 2.26 Å, 0.00
2: C1-C2-C4-N5 -9°; C6-C7-N8-C9 159°; C7-N8-C9-N10 81°; N8-C9-N10-H31 64°; C7-N8-C11-O12 0°; hydrogen bond N10-H···O21 2.30 Å, 1.69
3: C1-C2-C4-N5 -10°; C6-C7-N8-C9 160°; C7-N8-C9-N10 81°; N8-C9-N10-H31 165°; C7-N8-C11-O12 -5°, 2.11
4: C1-C2-C4-N5 16°; C6-C7-N8-C9 160°; C7-N8-C9-N10 82°; N8-C9-N10-H31 -78°; C7-N8-C11-O12 -4°, 2.13
5: C1-C2-C4-N5 -1°; C6-C7-N8-C9 157°; C7-N8-C9-N10 82°; N8-C9-N10-H31 63°; C7-N8-C11-O12 0°; hydrogen bond N10-H···O21 2.28 Å, 3.35